Geometry (computed, isolated molecules, Å, at the energy minimum)

33
C8H16N2O5S2
N -1.233 1.309 2.341
C -1.628 -0.072 2.617
O -0.626 1.954 -0.573
O -0.029 3.777 1.004
H -1.288 -0.430 3.595
N -1.641 -0.666 0.275
C -0.894 -0.827 1.519
H 2.512 -1.525 -2.910
H 1.982 3.146 -0.819
O 1.148 -0.797 -1.481
S -1.393 -1.607 -1.018
H 1.763 -2.771 -1.862
C 0.144 1.325 1.896
H -1.442 1.978 3.064
H -0.812 -1.891 1.716
C 0.473 -0.131 1.542
H -2.707 -0.186 2.548
H 2.066 1.389 -0.503
H 0.848 1.754 2.614
H -0.535 0.168 -2.310
C 1.884 2.367 -0.066
C -0.159 -0.822 -2.063
C 0.297 -1.761 -3.186
H 1.014 -0.257 0.609
S 0.209 2.460 0.487
H -1.873 0.293 0.034
H 2.547 2.575 0.770
C 1.607 -1.836 -2.394
O -2.574 -1.570 -1.819
O -0.853 -2.842 -0.538
H 0.380 -1.262 -4.146
H -0.262 -2.685 -3.286
H 1.074 -0.558 2.345

Structure: CS(=O)(=O)[C@@H]1C[C@H](NS(=O)(=O)[C@@H]2CCO2)CN1

43
C12H22ClN3O4S
C 0.319 -0.553 2.195
H -0.716 2.340 -1.228
O -2.046 -1.957 1.206
H -0.955 -1.565 -2.086
H 3.174 -0.601 -0.548
C -1.725 -1.761 -1.348
H 1.723 -0.614 -2.484
H 1.575 0.901 0.565
H -2.129 -2.766 -1.461
H -0.573 1.832 2.217
C 0.410 0.340 -3.732
N -0.429 2.070 1.245
H 0.676 0.404 2.577
S -0.975 -1.858 0.248
H 3.406 -2.037 1.525
O -2.736 0.947 1.983
C 2.674 -1.232 1.454
C -0.082 -0.307 0.723
H 0.551 -0.438 -4.477
H 1.113 -2.564 2.116
O -3.297 0.663 -0.164
C -0.641 1.272 -1.056
H -1.373 0.780 -1.689
C 2.302 -0.985 -0.013
N 0.811 -0.181 -2.433
H -3.679 0.757 2.071
O -0.011 -2.920 0.162
H -0.494 4.040 1.035
C 1.469 -1.562 2.339
H -2.523 -1.028 -1.351
N -1.144 3.273 0.946
C -2.448 0.820 0.672
H -0.647 0.603 -3.716
C 0.766 0.712 -1.341
H 3.159 -0.328 1.834
Cl 1.932 2.157 -1.642
C -0.946 0.969 0.420
H 0.982 1.225 -4.021
H -0.543 -0.858 2.787
H 1.782 -1.557 3.384
H -1.899 3.411 1.609
C 1.208 0.064 -0.032
H 1.980 -1.910 -0.489

Structure: CN[C@@]1(Cl)C[C@@](NN)(C(=O)O)[C@]2(S(C)(=O)=O)CCCC[C@H]21